# Computed bond dissociation enthalpy by substituent (isolated molecules, 298.15 K, ±0.03 eV)

substituent: molecule, product, bond dissociation enthalpy (eV)
acetyl: COC(=O)c1cccc(NC(=O)CC(C)=O)c1, COC(=O)c1cc[c]c(NC(=O)CC(C)=O)c1 + [H], 4.915
carbamoyl: COC(=O)c1cccc(NC(=O)CC(N)=O)c1, COC(=O)c1cc[c]c(NC(=O)CC(N)=O)c1 + [H], 4.915
dimethylamino: COC(=O)c1cccc(NC(=O)CN(C)C)c1, COC(=O)c1cc[c]c(NC(=O)CN(C)C)c1 + [H], 4.916
acetamido: COC(=O)c1cccc(NC(=O)CNC(C)=O)c1, COC(=O)c1cc[c]c(NC(=O)CNC(C)=O)c1 + [H], 4.917
carboxy: COC(=O)c1cccc(NC(=O)CC(=O)O)c1, COC(=O)c1cc[c]c(NC(=O)CC(=O)O)c1 + [H], 4.917
H: COC(=O)c1cccc(NC(C)=O)c1, COC(=O)c1cc[c]c(NC(C)=O)c1 + [H], 4.918
acetoxy: COC(=O)c1cccc(NC(=O)COC(C)=O)c1, COC(=O)c1cc[c]c(NC(=O)COC(C)=O)c1 + [H], 4.920
vinyl: C=CCC(=O)Nc1cccc(C(=O)OC)c1, C=CCC(=O)Nc1[c]ccc(C(=O)OC)c1 + [H], 4.921
chloro: COC(=O)c1cccc(NC(=O)CCl)c1, COC(=O)c1cc[c]c(NC(=O)CCl)c1 + [H], 4.925
methylthio: COC(=O)c1cccc(NC(=O)CSC)c1, COC(=O)c1cc[c]c(NC(=O)CSC)c1 + [H], 4.925
nitro: COC(=O)c1cccc(NC(=O)C[N+](=O)[O-])c1, COC(=O)c1cc[c]c(NC(=O)C[N+](=O)[O-])c1 + [H], 4.926
fluoro: COC(=O)c1cccc(NC(=O)CF)c1, COC(=O)c1cc[c]c(NC(=O)CF)c1 + [H], 4.930

hydroxy: C#Cc1cccc(OCO)c1, C#Cc1[c]ccc(OCO)c1 + [H], 4.980
methylthio: C#Cc1cccc(OCSC)c1, C#Cc1[c]ccc(OCSC)c1 + [H], 4.981
benzyl: C#Cc1cccc(OCCc2ccccc2)c1, C#Cc1[c]ccc(OCCc2ccccc2)c1 + [H], 4.982
amino: C#Cc1cccc(OCN)c1, C#Cc1[c]ccc(OCN)c1 + [H], 4.982
fluoro: C#Cc1cccc(OCF)c1, C#Cc1[c]ccc(OCF)c1 + [H], 4.982
dimethylamino: C#Cc1cccc(OCN(C)C)c1, C#Cc1[c]ccc(OCN(C)C)c1 + [H], 4.983
H: C#Cc1cccc(OC)c1, C#Cc1[c]ccc(OC)c1 + [H], 4.983
vinyl: C#Cc1cccc(OCC=C)c1, C#Cc1[c]ccc(OCC=C)c1 + [H], 4.984
methylsulfonyl: C#Cc1cccc(OCS(C)(=O)=O)c1, C#Cc1[c]ccc(OCS(C)(=O)=O)c1 + [H], 4.985
bromo: C#Cc1cccc(OCBr)c1, C#Cc1[c]ccc(OCBr)c1 + [H], 4.986
carboxy: C#Cc1cccc(OCC(=O)O)c1, C#Cc1[c]ccc(OCC(=O)O)c1 + [H], 4.986
formyl: C#Cc1cccc(OCC=O)c1, C#Cc1[c]ccc(OCC=O)c1 + [H], 4.988

isopropyl: CC(C)c1ccnc(C2CC2)n1, CC(C)c1c[c]nc(C2CC2)n1 + [H], 4.598
tert-butyl: CC(C)(C)c1ccnc(C2CC2)n1, CC(C)(C)c1c[c]nc(C2CC2)n1 + [H], 4.603
aminomethyl: NCc1ccnc(C2CC2)n1, NCc1c[c]nc(C2CC2)n1 + [H], 4.608
phenyl: c1ccc(-c2ccnc(C3CC3)n2)cc1, [c]1cc(-c2ccccc2)nc(C2CC2)n1 + [H], 4.613
dimethylamino: CN(C)c1ccnc(C2CC2)n1, CN(C)c1c[c]nc(C2CC2)n1 + [H], 4.617
ethynyl: C#Cc1ccnc(C2CC2)n1, C#Cc1c[c]nc(C2CC2)n1 + [H], 4.621
acetyl: CC(=O)c1ccnc(C2CC2)n1, CC(=O)c1c[c]nc(C2CC2)n1 + [H], 4.621
formyl: O=Cc1ccnc(C2CC2)n1, O=Cc1c[c]nc(C2CC2)n1 + [H], 4.626
hydroxymethyl: OCc1ccnc(C2CC2)n1, OCc1c[c]nc(C2CC2)n1 + [H], 4.635
cyano: N#Cc1ccnc(C2CC2)n1, N#Cc1c[c]nc(C2CC2)n1 + [H], 4.636
trifluoromethyl: FC(F)(F)c1ccnc(C2CC2)n1, FC(F)(F)c1c[c]nc(C2CC2)n1 + [H], 4.636
acetamido: CC(=O)Nc1ccnc(C2CC2)n1, CC(=O)Nc1c[c]nc(C2CC2)n1 + [H], 4.644